Calculated positions (Å), relaxed molecules. Atoms in no particular order

11
C3H5NOS
C -0.265 0.929 -0.734
H 0.219 -1.354 0.599
N 0.825 1.243 0.160
C 1.248 0.982 1.246
H 0.182 0.596 -1.674
H -1.376 -1.984 0.145
H -0.177 -1.619 -1.118
C -0.576 -1.313 -0.147
O -1.143 -0.015 -0.228
H -0.834 1.839 -0.900
S 1.900 0.697 2.651

Bonds of each atom but hydrogen, with their lengths:
C1: N3 1.444, H5 1.093, O9 1.385, H10 1.086
N3: C1 1.444, C4 1.194
C4: N3 1.194, S11 1.575
C8: H2 1.091, H6 1.084, H7 1.093, O9 1.419
O9: C1 1.385, C8 1.419
S11: C4 1.575

Double bonds: N3=C4, C4=S11

SMILES: COCN=C=S

Atoms in the order of the SMILES: C8, O9, C1, N3, C4, S11

---

23
C10H11NO
C -2.572 -1.026 -1.818
C -0.739 0.845 -0.147
H -0.028 2.834 -0.544
H 2.943 -1.258 2.663
C -2.902 0.314 -1.338
H 3.382 -1.801 1.024
C -2.083 1.138 -0.657
H -1.532 -1.334 -1.762
C -0.385 -0.390 0.391
C 1.511 1.631 0.307
H 4.566 -0.928 2.021
O 3.136 0.248 1.248
N -3.398 -1.857 -2.333
H 2.261 2.408 0.291
C 3.516 -1.013 1.767
H -4.339 -1.458 -2.333
H -1.126 -1.173 0.473
H -3.889 0.677 -1.605
C 0.901 -0.634 0.869
C 0.230 1.858 -0.155
H 1.133 -1.601 1.286
H -2.443 2.142 -0.462
C 1.857 0.376 0.817

Bonds of each atom but hydrogen, with their lengths:
C1: C5 1.461, H8 1.086, N13 1.280
C2: C7 1.467, C9 1.393, C20 1.402
C5: C1 1.461, C7 1.347, H18 1.085
C7: C2 1.467, C5 1.347, H22 1.084
C9: C2 1.393, H17 1.081, C19 1.393
C10: H14 1.080, C20 1.381, C23 1.398
O12: C15 1.416, C23 1.356
N13: C1 1.280, H16 1.022
C15: H4 1.091, H6 1.091, H11 1.084, O12 1.416
C19: C9 1.393, H21 1.078, C23 1.392
C20: C2 1.402, H3 1.082, C10 1.381
C23: C10 1.398, O12 1.356, C19 1.392

Double bonds: C1=N13, C5=C7
Aromatic bonds: C2:C9, C2:C20, C9:C19, C10:C20, C10:C23, C19:C23

SMILES: COc1ccc(/C=C\C=N)cc1

Atoms in the order of the SMILES: C15, O12, C23, C19, C9, C2, C7, C5, C1, N13, C20, C10

---

23
C8H10F3NO
H -2.851 -3.196 -0.135
H -4.353 -2.276 -0.098
C -3.433 -2.432 -0.664
H -0.954 -1.879 0.301
N -3.820 -2.810 -2.023
C -0.663 0.207 -0.206
H 0.903 2.433 -0.171
F 5.279 1.967 0.763
C -1.423 -1.025 -0.177
H 1.026 -0.531 0.800
H -4.405 -3.634 -2.008
H 3.062 0.826 1.320
C 0.569 0.331 0.323
H -1.125 1.065 -0.684
H -3.126 -0.318 -1.190
C 1.333 1.557 0.297
F 4.416 2.531 2.640
F 4.969 4.050 1.217
C 2.550 1.643 0.833
C 4.458 2.843 1.343
H -2.996 -3.039 -2.564
O 3.236 2.846 0.780
C -2.652 -1.160 -0.696

Bonds of each atom but hydrogen, with their lengths:
C3: H1 1.096, H2 1.091, N5 1.463, C23 1.493
N5: C3 1.463, H11 1.011, H21 1.012
C6: C9 1.448, C13 1.346, H14 1.085
F8: C20 1.333
C9: H4 1.085, C6 1.448, C23 1.341
C13: C6 1.346, H10 1.086, C16 1.445
C16: H7 1.082, C13 1.445, C19 1.333
F17: C20 1.335
F18: C20 1.317
C19: H12 1.080, C16 1.333, O22 1.386
C20: F8 1.333, F17 1.335, F18 1.317, O22 1.345
O22: C19 1.386, C20 1.345
C23: C3 1.493, C9 1.341, H15 1.085

Double bonds: C6=C13, C9=C23, C16=C19

SMILES: NC/C=C/C=C/C=C/OC(F)(F)F

Atoms in the order of the SMILES: N5, C3, C23, C9, C6, C13, C16, C19, O22, C20, F18, F17, F8

---

29
C13H15N
H -5.983 -0.221 -3.511
H 4.952 -0.443 2.786
N 5.372 1.618 3.261
C -5.005 -0.328 -3.063
H 6.269 1.442 3.694
C 1.303 0.339 1.215
H -2.972 1.206 -0.832
C 4.533 0.421 3.313
C -1.141 -0.798 -1.310
H -5.187 1.434 -1.850
C -3.302 0.469 -1.551
H -4.521 -2.119 -4.143
H 3.159 -0.774 1.292
C 2.615 0.049 1.747
C -2.465 -0.601 -1.894
C 0.736 -0.354 0.205
C -0.578 -0.077 -0.321
H -2.292 -2.355 -3.116
H -0.570 -1.627 -1.719
H 1.286 -1.176 -0.243
C -4.184 -1.392 -3.418
C -2.928 -1.524 -2.837
H 2.655 1.560 3.209
H 0.754 1.159 1.666
H 4.436 0.141 4.365
H 5.550 1.873 2.299
C -4.556 0.602 -2.128
H -1.116 0.751 0.128
C 3.181 0.726 2.758

Bonds of each atom but hydrogen, with their lengths:
N3: H5 1.011, C8 1.463, H26 1.011
C4: H1 1.081, C21 1.390, C27 1.393
C6: C14 1.445, C16 1.350, H24 1.085
C8: H2 1.095, N3 1.463, H25 1.093, C29 1.493
C9: C15 1.460, C17 1.347, H19 1.087
C11: H7 1.081, C15 1.401, C27 1.387
C14: C6 1.445, H13 1.086, C29 1.342
C15: C9 1.460, C11 1.401, C22 1.398
C16: C6 1.350, C17 1.442, H20 1.086
C17: C9 1.347, C16 1.442, H28 1.085
C21: C4 1.390, H12 1.081, C22 1.390
C22: C15 1.398, H18 1.083, C21 1.390
C27: C4 1.393, H10 1.081, C11 1.387
C29: C8 1.493, C14 1.342, H23 1.084

Double bonds: C6=C16, C9=C17, C14=C29
Aromatic bonds: C4:C21, C4:C27, C11:C15, C11:C27, C15:C22, C21:C22

SMILES: NC/C=C/C=C/C=C/c1ccccc1

Atoms in the order of the SMILES: N3, C8, C29, C14, C6, C16, C17, C9, C15, C11, C27, C4, C21, C22